# Computed interaction energies (isolated molecules, molecules kept rigid in the shapes that they have in contact, zero with the same shapes far apart, from a machine-learned potential, ±0.4 kJ/mol)

## CCCN and c1ccncc1, C···C

distance (Å): energy (kJ/mol)
3.16: -6.3
3.36: -13.9
3.56: -15.6
3.76: -14.7
3.96: -12.7
4.26: -9.7
4.56: -7.1
5.06: -4.3
5.56: -2.6
6.56: -1.1
7.56: -0.6
9.56: -0.2

## C/N=N/CCO and CC=O, O···C

2.59: -14.0
2.79: -21.2
2.99: -22.8
3.19: -21.8
3.39: -19.7
3.69: -16.1
3.99: -12.9
4.49: -8.7
4.99: -6.0
5.99: -3.0
6.99: -1.7
8.99: -0.7

## CC(=O)N(C)C and N, C···N

2.71: -10.6
2.91: -20.1
3.11: -22.2
3.31: -21.0
3.51: -18.7
3.81: -14.8
4.11: -11.4
4.61: -7.4
5.11: -4.9
6.11: -2.4
7.11: -1.4
9.11: -0.6

## CSC and Oc1ccccc1, S···H

1.92: -13.4
2.12: -28.2
2.32: -31.5
2.52: -29.7
2.72: -26.0
3.02: -19.8
3.32: -14.7
3.82: -8.7
4.32: -5.4
5.32: -2.2
6.32: -1.1
8.32: -0.3

## C[N+](C)(C)C and C, C···C

3.53: -6.0
3.73: -9.7
3.93: -10.5
4.13: -10.0
4.33: -8.9
4.63: -7.2
4.93: -5.6
5.43: -3.6
5.93: -2.4
6.93: -1.2
7.93: -0.6
9.93: -0.2

## CC#CC=O and CSC, C···S

2.80: -10.7
3.00: -19.2
3.20: -21.1
3.40: -19.9
3.60: -17.4
3.90: -13.3
4.20: -9.9
4.70: -6.0
5.20: -3.7
6.20: -1.7
7.20: -0.9
9.20: -0.4